# Heats of reaction, calculated (gas phase, 298.15 K, from a machine-learned potential, ±4 kJ/mol)

| reaction | reaction enthalpy (kJ/mol) | ΔG (kJ/mol) | log10 K |
| --- | --- | --- | --- |
| O=C(O)CCC(=O)ON=CC1CC(Cl)C1 + hydrogen chloride (Cl) = O=C(O)CCC(=O)ON=CC1CCC1 + chlorine (ClCl) | 128 | 126 | -22.1 |